## Reaction thermochemistry, calculated (isolated molecules, 298.15 K, machine-learned potential, ±0.6 kcal/mol)

reaction: ΔH (kcal/mol)
Fc1cccc(F)c1 + ClCl = Fc1ccc(Cl)c(F)c1 + Cl: -25.8